Calculated electron affinities of radicals (isolated molecules, 298.15 K, ±0.5 kcal/mol)

radical: anion; electron affinity (kcal/mol)
- [C]#CC=CC=CC1CCC1: [C-]#CC=CC=CC1CCC1; 69.5
- CC(C)C1=CC=C(CCl)[N]1: CC(C)c1ccc(CCl)[n-]1; 56.5